# Tautomeric equilibria (calculated, isolated molecules, 298.15 K, ±0.016 to 0.04 eV)

| tautomer A | tautomer B | ΔH (A to B) (eV) | ΔG (A to B) (eV) |
| --- | --- | --- | --- |
| C=CCC#CCC(N)=O | C=CCC#CCC(=N)O | 0.512 | 0.530 |
| C=CCC#CCC(N)=O | C=CCC#CC=C(N)O | 0.703 | 0.717 |
| CCc1nsnc1NCc1cc(C(C)=O)ccc1C | C=c1ccc(=C(C)O)cc1CN=c1[nH]snc1CC | 2.110 | 2.122 |
| CCc1nsnc1NCc1cc(C(C)=O)ccc1C | CCc1ns[nH]c1=NCc1cc(C(C)=O)ccc1C | 0.800 | 0.791 |
| CCc1nsnc1NCc1cc(C(C)=O)ccc1C | C=C(O)c1ccc(C)c(CNc2nsnc2CC)c1 | 0.542 | 0.553 |
| CCc1nsnc1NCc1cc(C(C)=O)ccc1C | C=C1C=CC(C(C)=O)C=C1CN=c1[nH]snc1CC | 2.012 | 2.022 |
| Clc1cc(-c2ccccc2)[nH]n1 | Clc1cc(-c2ccccc2)n[nH]1 | 0.035 | 0.038 |
| CC(C)n1nc(CC(=O)c2nc[nH]n2)nc1O | CC(C)n1[nH]c(C=C(O)c2nnc[nH]2)nc1=O | 0.186 | 0.231 |
| CC(C)n1nc(CC(=O)c2nc[nH]n2)nc1O | CC(C)n1nc(CC(=O)c2nnc[nH]2)[nH]c1=O | -0.361 | -0.342 |
| CC(C)n1nc(CC(=O)c2nc[nH]n2)nc1O | CC(C)n1nc(C=C(O)c2ncn[nH]2)nc1O | -0.257 | -0.227 |
| CC(C)n1nc(CC(=O)c2nc[nH]n2)nc1O | CC(C)n1[nH]c(C=C(O)c2ncn[nH]2)nc1=O | 0.016 | 0.069 |
| COc1[nH]nnc1O | COc1n[nH][nH]c1=O | -0.019 | 0.009 |
| COc1[nH]nnc1O | COc1n[nH]nc1O | -0.298 | -0.306 |
| COc1[nH]nnc1O | COc1nn[nH]c1O | -0.002 | -0.009 |
| CC(C)(C)CC(=O)CP(=O)(O)O | CC(C)(C)C=C(O)CP(=O)(O)O | 0.551 | 0.513 |
| CC(C)(C)CC(=O)CP(=O)(O)O | CC(C)(C)CC(O)=CP(=O)(O)O | 0.159 | 0.142 |
| CC(=O)C1CCC(C(N)=O)C1 | C=C(O)C1CCC(=C(N)O)C1 | 1.539 | 1.509 |
| CC(=O)C1CCC(C(N)=O)C1 | CC(=O)C1CCC(=C(N)O)C1 | 1.055 | 0.991 |
| CC(=O)C1CCC(C(N)=O)C1 | CC(=O)C1CCC(C(=N)O)C1 | 0.536 | 0.536 |
| CC(=O)C1CCC(C(N)=O)C1 | C=C(O)C1CCC(C(N)=O)C1 | 0.510 | 0.529 |